Isomers, calculated (isolated molecules, 298.15 K)

**C13H21N7O3S (±1.4 kJ/mol)**

{"isomer": "O=C(O)N1CN(CS[C@@H]2CC[C@@H]3CNCN[C@H]3OC2)c2nn[nH]c21", "relative_enthalpy_kj_per_mol": 0}
{"isomer": "O=C(O)N1CN(CS[C@@H]2CC[C@@H]3CNCN[C@@H]3OC2)c2nn[nH]c21", "relative_enthalpy_kj_per_mol": 2}
{"isomer": "O=C(O)N1CN(CS[C@@H]2CC[C@H]3CNCN[C@@H]3OC2)c2nn[nH]c21", "relative_enthalpy_kj_per_mol": 8}
{"isomer": "O=C(O)N1CN(CS[C@@H]2CC[C@H]3CNCN[C@H]3OC2)c2nn[nH]c21", "relative_enthalpy_kj_per_mol": 19}

**C6H12NO4PS (±1 kJ/mol)**

{"isomer": "CP(C)/C=N\\OC(=O)CS(C)(=O)=O", "relative_enthalpy_kj_per_mol": 0}
{"isomer": "CP(C)/C=N/OC(=O)CS(C)(=O)=O", "relative_enthalpy_kj_per_mol": 0}

**C14H21N3O2 (±1.2 kJ/mol)**

{"isomer": "O[C@@H]1C[C@H]([C@@H](O)c2ccn[nH]2)[C@H]2C[C@@H]3CCN[C@@H]3[C@H]21", "relative_enthalpy_kj_per_mol": 0}
{"isomer": "O[C@@H]1C[C@@H]([C@@H](O)c2ccn[nH]2)[C@@H]2C[C@H]3CCN[C@H]3[C@@H]21", "relative_enthalpy_kj_per_mol": 3}
{"isomer": "O[C@@H]1C[C@@H]([C@@H](O)c2ccn[nH]2)[C@@H]2C[C@H]3CCN[C@@H]3[C@@H]21", "relative_enthalpy_kj_per_mol": 21}
{"isomer": "O[C@@H]1C[C@@H]([C@H](O)c2ccn[nH]2)[C@H]2C[C@H]3CCN[C@H]3[C@@H]21", "relative_enthalpy_kj_per_mol": 38}

**C12H10N2O3 (±3 kJ/mol)**

{"isomer": "CC(=O)Nc1ccc2ccc(C(=O)O)cc2n1", "relative_enthalpy_kj_per_mol": 0}
{"isomer": "CC(=O)Nc1ccc2ccc(C(=O)O)nc2c1", "relative_enthalpy_kj_per_mol": 21}
{"isomer": "COC(=O)c1ccc2ccc(C(N)=O)nc2c1", "relative_enthalpy_kj_per_mol": 39}
{"isomer": "CC(=O)Oc1ccc2ccc(C(N)=O)nc2c1", "relative_enthalpy_kj_per_mol": 40}
{"isomer": "CC(=O)Oc1ccc2ccc(C(N)=O)cc2n1", "relative_enthalpy_kj_per_mol": 41}
{"isomer": "COC(=O)c1ccc2ccc(C(N)=O)cc2n1", "relative_enthalpy_kj_per_mol": 66}
{"isomer": "O=C(O)Cc1nccc(Oc2ccccc2)n1", "relative_enthalpy_kj_per_mol": 116}
{"isomer": "CC(=O)Oc1nccc(Oc2ccccc2)n1", "relative_enthalpy_kj_per_mol": 147}
{"isomer": "COc1ccc(-c2ccnc(C(=O)O)n2)cc1", "relative_enthalpy_kj_per_mol": 151}
{"isomer": "CC(=O)Nc1cccc2ccc([N+](=O)[O-])cc12", "relative_enthalpy_kj_per_mol": 337}
{"isomer": "CC(=O)Nc1ccc2cccc([N+](=O)[O-])c2c1", "relative_enthalpy_kj_per_mol": 344}
{"isomer": "O=[N+]([O-])c1ccc(-c2cc(C3CC3)no2)cc1", "relative_enthalpy_kj_per_mol": 612}

**C10H9F3O2 (±1 kJ/mol)**

{"isomer": "CO/C=C/c1cccc(OC(F)(F)F)c1", "relative_enthalpy_kj_per_mol": 0}
{"isomer": "CO/C=C\\c1cccc(OC(F)(F)F)c1", "relative_enthalpy_kj_per_mol": 3}

**C12H17N7O4 (±1.4 kJ/mol)**

{"isomer": "C#CON[C@@H]1[C@H](NC(=O)Nc2cnno2)NCC[C@@H]1C(=O)NC", "relative_enthalpy_kj_per_mol": 0}
{"isomer": "C#CON[C@@H]1[C@@H](NC(=O)Nc2cnno2)NCC[C@H]1C(=O)NC", "relative_enthalpy_kj_per_mol": 10}
{"isomer": "C#CON[C@@H]1[C@@H](NC(=O)Nc2cnno2)NCC[C@@H]1C(=O)NC", "relative_enthalpy_kj_per_mol": 12}
{"isomer": "C#CON[C@@H]1[C@H](NC(=O)Nc2cnno2)NCC[C@H]1C(=O)NC", "relative_enthalpy_kj_per_mol": 13}

**C9H15NO (±2 kJ/mol)**

{"isomer": "C=CN1CCO[C@@H](C2CC2)C1", "relative_enthalpy_kj_per_mol": 0}
{"isomer": "C#C[C@@H]1CN(C(C)C)CCO1", "relative_enthalpy_kj_per_mol": 50}

**C10H16N6O (±1.1 kJ/mol)**

{"isomer": "CN[C@@H]1C[C@H](CO)NCN1C#Cc1cn[nH]n1", "relative_enthalpy_kj_per_mol": 0}
{"isomer": "CN[C@@H]1C[C@@H](CO)NCN1C#Cc1cn[nH]n1", "relative_enthalpy_kj_per_mol": 21}